# Computed torsional energies (gas phase, the rest relaxed at each angle, atoms numbered as in the SMILES, hydrogens last, ±0.4 kJ/mol)

## C#CCN=C=N

C2-C3-N4-C5 angle (degrees),energy (kJ/mol)
-120,5.7
-60,3.5
0,0.0
60,3.5
120,5.7
180,8.3

## Fc1ccc(-c2cccs2)cc1

C4-C5-C6-C7 angle (degrees),energy (kJ/mol)
-120,4.1
-60,4.2
0,1.6
60,4.2
120,4.1
180,1.6

## CCc1cc(=O)cco1

C1-C2-C3-C4 angle (degrees),energy (kJ/mol)
-120,0.3
-60,6.6
0,0.0
60,6.6
120,0.3
180,10.2

## CC[C@@H]1C=CCC[C@@H]1S(C)(=O)=O

C7-C8-S9-C10 angle (degrees),energy (kJ/mol)
-120,30.4
-60,6.5
0,23.2
60,3.3
120,16.3
180,2.8

## CC[C@@H]1C(=O)OC[C@@H]1P(C)C

C7-C8-P9-C10 angle (degrees),energy (kJ/mol)
-120,31.1
-60,4.7
0,13.9
60,4.9
120,28.0
180,9.4

## COc1cccnc1-c1cccs1

N7-C8-C9-C10 angle (degrees),energy (kJ/mol)
-120,16.4
-60,18.3
0,2.3
60,18.3
120,16.4
180,0.0